Vibrations, computed (isolated molecules, harmonic)

COC(=O)[C@@]1(CO)C[C@H]2CCC[C@@H](O)[C@H]2[C@@H]1OC(=O)C1CCC1, C17H26O6:

Frequencies (harmonic, cm-1): 26, 43, 47, 65, 73, 92, 94, 111, 146, 156, 167, 171, 176, 197, 214, 232, 246, 264, 283, 299, 304, 308, 326, 337, 369, 379, 387, 428, 443, 467, 493, 560, 575, 588, 605, 634, 665, 723, 728, 741, 774, 798, 806, 824, 835, 855, 883, 912, 917, 923, 941, 943, 957, 960, 984, 1004, 1006, 1031, 1037, 1049, 1051, 1073, 1082, 1090, 1104, 1112, 1130, 1135, 1146, 1160, 1177, 1185, 1186, 1191, 1212, 1221, 1226, 1250, 1252, 1254, 1257, 1262, 1270, 1284, 1285, 1289, 1294, 1308, 1324, 1341, 1351, 1358, 1362, 1380, 1387, 1397, 1404, 1406, 1420, 1434, 1444, 1451, 1478, 1481, 1492, 1495, 1496, 1496, 1498, 1499, 1508, 1512, 1517, 1764, 1787, 3010, 3018, 3021, 3027, 3034, 3037, 3042, 3054, 3067, 3070, 3074, 3079, 3080, 3086, 3094, 3097, 3100, 3106, 3116, 3125, 3140, 3152, 3153, 3180, 3764, 3811
Zero-point energy: 1113.1 kJ/mol
Entropy at 298.15 K (vibrations below 60 cm^-1 counted as 60): 645.1 J/(mol K)
Rotational constants (GHz): 0.361, 0.220, 0.174

COC(=O)[C@@]1(COC(F)(F)F)CCO1, C7H9F3O4:

Frequencies (harmonic, cm-1): 19, 27, 46, 58, 84, 124, 150, 162, 204, 225, 278, 287, 341, 347, 440, 441, 469, 612, 624, 626, 721, 750, 784, 803, 872, 898, 908, 940, 996, 1026, 1032, 1101, 1131, 1154, 1180, 1186, 1195, 1222, 1231, 1243, 1269, 1286, 1301, 1322, 1345, 1358, 1446, 1481, 1489, 1497, 1501, 1507, 1530, 1785, 3068, 3069, 3077, 3110, 3125, 3142, 3153, 3177, 3187
Zero-point energy: 443.6 kJ/mol
Entropy at 298.15 K (vibrations below 60 cm^-1 counted as 60): 499.2 J/(mol K)
Rotational constants (GHz): 1.449, 0.359, 0.319

COC(=O)C1(COc2nnsn2)CCCCC1, C10H15N3O3S:

Frequencies (harmonic, cm-1): 33, 44, 53, 72, 106, 122, 156, 166, 180, 211, 251, 267, 277, 323, 327, 361, 382, 416, 464, 509, 544, 549, 573, 593, 599, 672, 755, 777, 796, 808, 836, 846, 865, 885, 907, 926, 951, 982, 1007, 1029, 1044, 1070, 1078, 1097, 1119, 1141, 1174, 1184, 1194, 1221, 1228, 1247, 1258, 1297, 1305, 1314, 1361, 1366, 1376, 1379, 1388, 1393, 1403, 1413, 1474, 1477, 1488, 1493, 1494, 1496, 1501, 1506, 1512, 1566, 1787, 3016, 3018, 3022, 3028, 3043, 3063, 3073, 3079, 3082, 3090, 3097, 3121, 3137, 3146, 3178
Zero-point energy: 679.8 kJ/mol
Entropy at 298.15 K (vibrations below 60 cm^-1 counted as 60): 530.0 J/(mol K)
Rotational constants (GHz): 0.964, 0.276, 0.262

COC(=O)[C@@]1(Cc2nc(S(C)(=O)=O)nnc2N(C)C)C[C@H]1SCO, C13H20N4O5S2:

Frequencies (harmonic, cm-1): 20, 27, 40, 49, 56, 66, 78, 94, 106, 114, 120, 130, 138, 149, 164, 186, 203, 209, 223, 225, 231, 239, 253, 279, 282, 305, 325, 348, 371, 379, 393, 404, 436, 459, 468, 504, 519, 535, 540, 583, 590, 613, 640, 663, 692, 717, 753, 771, 788, 812, 837, 900, 932, 937, 951, 955, 972, 976, 979, 990, 1025, 1056, 1081, 1085, 1098, 1114, 1118, 1125, 1152, 1175, 1182, 1184, 1199, 1215, 1222, 1227, 1241, 1262, 1281, 1300, 1328, 1340, 1349, 1370, 1391, 1394, 1406, 1421, 1439, 1452, 1458, 1462, 1469, 1483, 1489, 1490, 1491, 1493, 1494, 1505, 1506, 1510, 1537, 1551, 1577, 1745, 3007, 3024, 3032, 3038, 3055, 3072, 3101, 3102, 3108, 3109, 3145, 3150, 3162, 3162, 3163, 3171, 3173, 3192, 3246, 3676
Zero-point energy: 903.7 kJ/mol
Entropy at 298.15 K (vibrations below 60 cm^-1 counted as 60): 716.7 J/(mol K)
Rotational constants (GHz): 0.267, 0.166, 0.116

COC(=O)[C@@]1(Cl)CC[C@@]2(C(N)=O)[C@@H](C[C@H]2C(N)=O)C1, C12H17ClN2O4:

Frequencies (harmonic, cm-1): 38, 40, 48, 61, 79, 94, 122, 139, 153, 159, 171, 191, 220, 232, 275, 296, 315, 321, 337, 351, 365, 380, 428, 443, 491, 494, 503, 525, 570, 578, 582, 623, 667, 694, 744, 746, 776, 806, 824, 845, 857, 915, 926, 949, 991, 995, 1013, 1036, 1050, 1083, 1102, 1109, 1133, 1141, 1163, 1174, 1186, 1189, 1208, 1222, 1241, 1259, 1281, 1287, 1301, 1325, 1329, 1343, 1353, 1382, 1390, 1400, 1454, 1478, 1479, 1491, 1497, 1502, 1507, 1507, 1624, 1629, 1747, 1749, 1793, 3026, 3044, 3064, 3066, 3067, 3075, 3088, 3112, 3121, 3132, 3136, 3151, 3183, 3592, 3612, 3727, 3755
Zero-point energy: 768.4 kJ/mol
Entropy at 298.15 K (vibrations below 60 cm^-1 counted as 60): 592.6 J/(mol K)
Rotational constants (GHz): 0.598, 0.241, 0.211

COC(=O)[C@@]1(Cl)CC[C@@]2(C(N)=O)[C@H](C[C@@H]2C(N)=O)C1, C12H17ClN2O4:

Frequencies (harmonic, cm-1): 37, 39, 56, 58, 82, 106, 119, 143, 152, 158, 183, 218, 236, 259, 265, 291, 307, 328, 346, 353, 372, 408, 442, 462, 482, 499, 517, 554, 588, 610, 610, 634, 682, 706, 734, 742, 782, 799, 824, 838, 874, 918, 953, 958, 970, 1011, 1015, 1038, 1053, 1082, 1094, 1104, 1135, 1138, 1163, 1171, 1186, 1204, 1223, 1232, 1250, 1270, 1277, 1292, 1297, 1310, 1326, 1356, 1376, 1392, 1400, 1414, 1438, 1467, 1475, 1479, 1489, 1494, 1497, 1507, 1630, 1642, 1733, 1744, 1792, 3034, 3042, 3064, 3067, 3074, 3097, 3102, 3105, 3121, 3125, 3150, 3162, 3183, 3552, 3606, 3692, 3748
Zero-point energy: 770.5 kJ/mol
Entropy at 298.15 K (vibrations below 60 cm^-1 counted as 60): 586.8 J/(mol K)
Rotational constants (GHz): 0.739, 0.207, 0.191